Conformers of O=C[C@@H](Cc1cccs1)B(O)O, computed (gas phase, atoms numbered as in the SMILES, hydrogens last, machine-learned potential, ±0.1 kcal/mol)

| conformer | shape | relative energy (kcal/mol) |
| --- | --- | --- |
| 1 | O1-C2-C3-C4 -157°; C2-C3-C4-C5 60°; C3-C4-C5-C6 -104°; C2-C3-B10-O11 -165°; C3-B10-O11-H20 -179°; hydrogen bond O12-H···O1 1.91 Å | 0.00 |
| 2 | O1-C2-C3-C4 -153°; C2-C3-C4-C5 67°; C3-C4-C5-C6 86°; C2-C3-B10-O11 -168°; C3-B10-O11-H20 -178°; hydrogen bond O12-H···O1 1.89 Å | 0.09 |
| 3 | O1-C2-C3-C4 139°; C2-C3-C4-C5 -174°; C3-C4-C5-C6 94°; C2-C3-B10-O11 -73°; C3-B10-O11-H20 179° | 4.30 |
| 4 | O1-C2-C3-C4 126°; C2-C3-C4-C5 61°; C3-C4-C5-C6 -101°; C2-C3-B10-O11 6°; C3-B10-O11-H20 179° | 7.45 |
| 5 | O1-C2-C3-C4 140°; C2-C3-C4-C5 -61°; C3-C4-C5-C6 105°; C2-C3-B10-O11 -21°; C3-B10-O11-H20 -179° | 7.71 |